**Computed vibrations of CN(Cc1ccc([N+](=O)[O-])cc1)[N+](=O)[O-], C8H9N3O4 (isolated molecules, harmonic)**

Vibrational wavenumbers, cm⁻¹: 17, 45, 51, 87, 101, 149, 186, 196, 252, 295, 322, 377, 415, 419, 444, 512, 529, 606, 633, 642, 657, 714, 768, 788, 815, 855, 860, 873, 895, 946, 987, 1004, 1015, 1037, 1116, 1133, 1137, 1160, 1200, 1229, 1286, 1316, 1334, 1343, 1365, 1379, 1387, 1451, 1460, 1485, 1493, 1516, 1534, 1588, 1610, 1650, 1656, 3044, 3090, 3133, 3164, 3180, 3183, 3211, 3235, 3236
Zero-point energy: 112.6 kcal/mol
Entropy at 298.15 K (vibrations below 60 cm^-1 counted as 60): 483.0 J/(mol K)
Rotational constants (GHz): 1.403, 0.299, 0.278